Conformers, computed (gas phase, atoms numbered as in the SMILES, hydrogens last, ±0.1 kcal/mol)

ON[C@@H]1NCC[C@H](C[C@@H]2NCC[C@@H]3CCOC[C@@H]32)S1:

conformer	shape	ΔE (kcal/mol)
1	H20-O1-N2-C3 -78°; O1-N2-C3-N4 180°; C6-C7-C8-C9 -178°; C7-C8-C9-N10 61°; N2 on C3 axial; C8 on C7 axial; C8 on C9 equatorial; C14 on C13 equatorial; C17 on C18 axial; C12 on C13 axial; C9 on C18 equatorial; hydrogen bond O1-H···N10 1.90 Å	0.00
2	H20-O1-N2-C3 -54°; O1-N2-C3-N4 178°; C6-C7-C8-C9 173°; C7-C8-C9-N10 -67°	0.66
3	H20-O1-N2-C3 -110°; O1-N2-C3-N4 61°; C6-C7-C8-C9 179°; C7-C8-C9-N10 -99°	1.57
4	H20-O1-N2-C3 122°; O1-N2-C3-N4 -176°; C6-C7-C8-C9 82°; C7-C8-C9-N10 -72°	2.43
5	H20-O1-N2-C3 -73°; O1-N2-C3-N4 -175°; C6-C7-C8-C9 -171°; C7-C8-C9-N10 68°; hydrogen bond O1-H···N10 1.95 Å	2.63

ON[C@@H]1NCC[C@H]1C(F)F:

conformer	shape	ΔE (kcal/mol)
1	H11-O1-N2-C3 -126°; O1-N2-C3-N4 -64°; C6-C7-C8-F9 52°	0.00
2	H11-O1-N2-C3 126°; O1-N2-C3-N4 170°; C6-C7-C8-F9 -64°	0.67
3	H11-O1-N2-C3 129°; O1-N2-C3-N4 54°; C6-C7-C8-F9 -66°	1.18
4	H11-O1-N2-C3 44°; O1-N2-C3-N4 -51°; C6-C7-C8-F9 178°; hydrogen bond O1-H···N4 2.11 Å	1.76
5	H11-O1-N2-C3 121°; O1-N2-C3-N4 -71°; C6-C7-C8-F9 176°	1.98

ON[C@@H]1NCCC[C@H]1CC[C@@H]1CCCSC1:

conformer	shape	ΔE (kcal/mol)
1	H17-O1-N2-C3 -129°; O1-N2-C3-N4 -146°; C7-C8-C9-C10 -55°; C8-C9-C10-C11 -54°; C9-C10-C11-C12 -59°; N2 on C3 equatorial; C9 on C8 equatorial; C10 on C11 equatorial	0.00
2	H17-O1-N2-C3 -127°; O1-N2-C3-N4 -163°; C7-C8-C9-C10 -65°; C8-C9-C10-C11 179°; C9-C10-C11-C12 -171°; N2 on C3 axial; C9 on C8 axial; C10 on C11 equatorial	0.29
3	H17-O1-N2-C3 -129°; O1-N2-C3-N4 -147°; C7-C8-C9-C10 -56°; C8-C9-C10-C11 -167°; C9-C10-C11-C12 -62°; N2 on C3 equatorial; C9 on C8 equatorial; C10 on C11 equatorial	0.33
4	H17-O1-N2-C3 -125°; O1-N2-C3-N4 72°; C7-C8-C9-C10 69°; C8-C9-C10-C11 -172°; C9-C10-C11-C12 -67°; N2 on C3 equatorial; C9 on C8 equatorial; C10 on C11 equatorial	1.26
5	H17-O1-N2-C3 -125°; O1-N2-C3-N4 -61°; C7-C8-C9-C10 -60°; C8-C9-C10-C11 -170°; C9-C10-C11-C12 67°; N2 on C3 equatorial; C9 on C8 equatorial; C10 on C11 equatorial	2.80